Reaction enthalpies from bond strengths (computed, gas phase, 298.15 K, bond dissociation enthalpies in kcal/mol, ±0.5 kcal/mol)

C#CCC=NCC(C)C + C (methane) -> CC=NCC(C)C + C#CC (propyne); broken C-C in C#CCC=NCC(C)C 77.8, C-H in C (methane) 104.7; formed C-C in CC=NCC(C)C 90.8, C-H in C#CC (propyne) 91.5; ΔH 182.5 - 182.3 = 0.2 kcal/mol